Electron affinities of radicals (computed, isolated molecules, 298.15 K, machine-learned potential, ±2 kJ/mol)

{"radical": "[NH]CC(=O)N=Cc1cccs1", "anion": "[NH-]CC(=O)N=Cc1cccs1", "electron_affinity_kj_per_mol": 150}
{"radical": "N[CH]C(=O)N=Cc1cccs1", "anion": "N[CH-]C(=O)N=Cc1cccs1", "electron_affinity_kj_per_mol": 152}
{"radical": "O=C([CH]B(O)O)N=CC1CCC1", "anion": "O=C([CH-]B(O)O)N=CC1CCC1", "electron_affinity_kj_per_mol": 253}
{"radical": "[O]B(O)CC(=O)N=CC1CCC1", "anion": "O=C(CB([O-])O)N=CC1CCC1", "electron_affinity_kj_per_mol": 337}